## Proton affinities of N#CC(CO)CO (computed, isolated molecules, 298.15 K, ±1.8 kJ/mol)

| ion formed | atom | proton affinity (kJ/mol) |
| --- | --- | --- |
| [NH+]#CC(CO)CO | N | 813.4 |
| N#CC(CO)C[OH2+] | O | 806.4 |